# Bonds broken and formed (computed, isolated molecules, 298.15 K, bond dissociation enthalpies in kcal/mol, from a machine-learned potential, ±0.4 kcal/mol)

C=CC(C)=[N+]=[N-] + hydrogen ([H][H]) → methane (C) + C=CC=[N+]=[N-]; broken C-C in C=CC(C)=[N+]=[N-] 84.4, H-H in hydrogen ([H][H]) 104.1; formed C-H in methane (C) 104.7, C-H in C=CC=[N+]=[N-] 93.8; ΔH 188.5 - 198.5 = -10.0 kcal/mol